# Calculated electron affinities of radicals (gas phase, 298.15 K, machine-learned potential, ±0.5 kcal/mol)

radical	anion	electron affinity (kcal/mol)
CC(=O)OCOC(=O)[C](N)O	CC(=O)OCOC(=O)[C-](N)O	27.7
CSC1[CH]C(=O)N(C)C1	CSC1[CH-]C(=O)N(C)C1	41.5
CC(=O)OCOC(=O)C([NH])O	CC(=O)OCOC(=O)C([NH-])O	45.1
[CH2]C(=O)OCOC(=O)C(N)O	[CH2-]C(=O)OCOC(=O)C(N)O	56.1
CC(=O)OCOC(=O)C(N)[O]	CC(=O)OCOC(=O)C(N)[O-]	63.3